Geometry and vibrations, computed (gas phase, Å, at the energy minimum)

C=C[C@@H]1CN[C@@H](/C=N\O)C1, C7H12N2O:

Vibrational wavenumbers, cm⁻¹: 14, 48, 88, 148, 194, 253, 307, 328, 385, 405, 444, 556, 576, 628, 674, 697, 846, 884, 889, 900, 922, 936, 960, 993, 1020, 1029, 1069, 1092, 1127, 1151, 1168, 1211, 1257, 1269, 1298, 1299, 1320, 1329, 1338, 1346, 1374, 1400, 1441, 1467, 1500, 1521, 1694, 1708, 2953, 3000, 3062, 3074, 3102, 3124, 3131, 3146, 3186, 3238, 3538, 3846
Zero-point energy: 496 kJ/mol
Entropy at 298.15 K (vibrations below 60 cm^-1 counted as 60): 415.5 J/(mol K)
Rotational constants (GHz): 2.761, 0.704, 0.606

22
C=C[C@@H]1CN[C@@H](/C=N\O)C1 C7H12N2O
H -0.0343 1.8322 -0.9961
H 1.8227 -1.7605 -1.0526
H -2.1515 2.0698 1.0957
N -0.5405 3.2274 1.2773
C 1.1256 -2.0737 -0.2802
C -1.1316 2.2202 0.7651
H -1.6010 -1.6414 -1.3766
C 0.0102 -1.1287 0.0180
C 1.3100 -3.2430 0.3308
H 1.0986 4.1115 1.2309
H 1.4805 0.4845 0.0154
N -1.5802 0.3740 -0.7527
H 2.1364 -3.8898 0.0749
H 0.5472 0.3968 1.4969
C 0.4889 0.2823 0.4171
H -0.6101 -1.5404 0.8152
O 0.7805 3.3176 0.7965
C -0.8925 -0.8392 -1.1788
H -0.2737 -0.6905 -2.0762
H -2.0798 0.8147 -1.5132
C -0.5401 1.2557 -0.2140
H 0.6349 -3.5793 1.1067

C=C[C@@H]1CN[C@@H](CC(=O)C2CCC2)[C@@H]1C, C13H21NO:

Vibrational wavenumbers, cm⁻¹: 20, 30, 51, 77, 82, 100, 113, 128, 190, 212, 222, 240, 282, 295, 316, 361, 384, 425, 512, 557, 587, 598, 682, 708, 718, 774, 784, 795, 850, 864, 897, 918, 934, 935, 940, 943, 963, 975, 1001, 1014, 1024, 1032, 1043, 1061, 1084, 1108, 1130, 1135, 1154, 1184, 1204, 1210, 1215, 1237, 1244, 1254, 1263, 1266, 1278, 1281, 1286, 1315, 1328, 1336, 1363, 1365, 1395, 1397, 1418, 1424, 1434, 1447, 1469, 1486, 1492, 1502, 1505, 1518, 1527, 1691, 1760, 2988, 3014, 3017, 3027, 3035, 3059, 3061, 3065, 3068, 3069, 3077, 3078, 3107, 3115, 3120, 3130, 3134, 3142, 3142, 3231, 3579
Zero-point energy: 841 kJ/mol
Entropy at 298.15 K (vibrations below 60 cm^-1 counted as 60): 531.3 J/(mol K)
Rotational constants (GHz): 1.597, 0.253, 0.247

36
C=C[C@@H]1CN[C@@H](CC(=O)C2CCC2)[C@@H]1C C13H21NO
O 0.3653 1.7809 1.4701
C 0.7397 4.8660 -1.0392
H 0.3540 3.1705 -2.5001
H 2.4340 -2.4326 0.6373
C 0.6723 3.3889 -1.4837
H -0.5386 -1.7703 -1.5075
H -2.3479 -3.2613 -0.6203
C 0.1899 -3.4901 1.3744
H -2.2568 -2.4416 0.9338
C -0.1948 1.8506 0.3953
H 2.1347 -2.2136 -1.0844
H -2.7897 -1.5607 -0.5010
C 0.4084 -2.9574 -0.0073
H 0.0467 5.4797 -1.6124
H 0.9031 4.2185 1.0566
C 0.0098 -4.7788 1.6609
H -0.4669 0.6887 -1.3708
C -0.7268 0.6223 -0.3106
H -0.6106 5.0992 0.7679
H -1.3753 3.2356 -0.7253
C 0.1361 4.4487 0.3198
H -0.4872 -0.7098 1.3295
N 1.2755 -0.7154 0.1278
H 1.7164 5.3431 -1.0340
H 1.6025 2.8609 -1.2757
C 1.6899 -2.1123 -0.0924
C -0.3578 3.1499 -0.3391
C -2.0950 -2.3179 -0.1366
H 0.4371 -3.7967 -0.7045
C -0.6590 -1.9284 -0.4301
H 0.0014 -5.5287 0.8798
H -0.1314 -5.1180 2.6771
H -1.8198 0.6588 -0.2434
C -0.1834 -0.6630 0.2764
H 0.1964 -2.7673 2.1852
H 1.7281 -0.2986 0.9266